## Enthalpies of isomers of C5H9NO2 (computed, gas phase, 298.15 K, ±0.18 kcal/mol)

isomer              enthalpy above the lowest of these (kcal/mol)
O/N=C/[C@@H]1CCCO1  0.0
O/N=C\[C@@H]1CCCO1  0.2